## Geometry, calculated (gas phase, Å, at the energy minimum)

### CS/C=C\[C@H]1C[C@H]1C, C7H12S

20
CS/C=C\[C@H]1C[C@H]1C C7H12S
C 0.1404 1.5691 3.6657
S 0.3892 1.5974 1.8817
C -0.5552 0.1882 1.4447
C -0.3619 -0.5311 0.3315
C 0.7123 -0.2936 -0.6444
C 1.1327 -1.3940 -1.5916
C 0.4171 -0.1945 -2.1289
C -0.9886 -0.3115 -2.6522
H 0.6189 2.4597 4.0650
H -0.9207 1.6022 3.9022
H 0.5959 0.6870 4.1084
H -1.3671 -0.0529 2.1199
H -1.0498 -1.3464 0.1422
H 1.5020 0.3553 -0.2892
H 0.5709 -2.3169 -1.5394
H 2.1870 -1.5125 -1.7904
H 1.0351 0.5235 -2.6518
H -0.9812 -0.5517 -3.7152
H -1.5375 0.6206 -2.5183
H -1.5395 -1.0982 -2.1398

Rotational constants (GHz): 4.504, 0.720, 0.705

### N[C@]1(Cl)C[C@H]2C[C@@]2(C(F)(F)F)CCN1, C8H12ClF3N2

26
N[C@]1(Cl)C[C@H]2C[C@@]2(C(F)(F)F)CCN1 C8H12ClF3N2
N -2.4276 -1.3700 0.6300
C -1.2645 -0.7166 1.0897
Cl -1.3724 -0.5893 3.0591
C -1.2361 0.7419 0.6470
C -0.6959 0.8532 -0.7555
C 0.1824 2.0115 -1.1298
C 0.7870 0.6499 -0.9047
C 1.2836 -0.0622 -2.1215
F 0.4766 0.0958 -3.1776
F 1.4185 -1.3799 -1.9194
F 2.4959 0.3894 -2.4877
C 1.5796 0.3780 0.3546
C 1.1996 -0.9355 1.0704
N -0.1255 -1.4325 0.7315
H -2.4245 -2.3542 0.8607
H -3.2515 -0.9538 1.0392
H -2.2506 1.1341 0.7109
H -0.6336 1.3206 1.3403
H -1.3186 0.4399 -1.5353
H 0.1259 2.3737 -2.1447
H 0.3902 2.7616 -0.3803
H 1.4405 1.2171 1.0324
H 2.6447 0.3562 0.1223
H 1.8883 -1.7209 0.7679
H 1.3029 -0.7949 2.1511
H -0.2150 -2.4130 0.9495

Rotational constants (GHz): 1.249, 0.383, 0.373

### N[C@]1(Cl)C[C@@H]2C[C@]2(C(F)(F)F)CCN1, C8H12ClF3N2

26
N[C@]1(Cl)C[C@@H]2C[C@]2(C(F)(F)F)CCN1 C8H12ClF3N2
N 0.9448 0.7703 2.9885
C 0.7666 0.5195 1.6072
Cl 1.6937 1.9142 0.6133
C -0.7041 0.6811 1.2433
C -1.0483 0.8469 -0.2146
C -2.1497 0.0105 -0.8052
C -0.7177 -0.2446 -1.1908
C -0.3551 0.1770 -2.5829
F 0.9600 0.3828 -2.7332
F -0.6958 -0.7678 -3.4761
F -0.9724 1.3039 -2.9573
C 0.0173 -1.4770 -0.7073
C 1.3860 -1.1734 -0.1051
N 1.3077 -0.7379 1.2865
H 1.9157 0.6817 3.2573
H 0.6491 1.7090 3.2147
H -1.2010 -0.1935 1.6655
H -1.0793 1.5510 1.7831
H -0.9574 1.8533 -0.5938
H -2.6130 -0.7297 -0.1686
H -2.7976 0.4653 -1.5380
H 0.1410 -2.1636 -1.5460
H -0.5855 -1.9964 0.0378
H 1.9726 -2.0906 -0.0934
H 1.9161 -0.4420 -0.7191
H 2.2063 -0.8504 1.7341

Rotational constants (GHz): 1.085, 0.436, 0.426

### COC(=O)c1ccc(OC(C)=O)cn1, C9H9NO4

23
COC(=O)c1ccc(OC(C)=O)cn1 C9H9NO4
C -2.8158 0.8117 4.0582
O -2.1883 0.2868 2.8837
C -1.1141 0.9671 2.4930
O -0.6882 1.9462 3.0587
C -0.4728 0.3992 1.2652
C 0.6121 1.0843 0.7255
C 1.2249 0.5802 -0.4110
C 0.7123 -0.5905 -0.9433
O 1.2773 -1.2344 -2.0298
C 1.4498 -0.5189 -3.1850
C 2.0955 -1.3790 -4.2248
O 1.1289 0.6274 -3.3061
C -0.3730 -1.2114 -0.3383
N -0.9630 -0.7309 0.7518
H -3.6677 0.1680 4.2416
H -2.1252 0.7878 4.8970
H -3.1345 1.8370 3.8899
H 0.9538 1.9906 1.2007
H 2.0641 1.0800 -0.8687
H 3.1277 -1.5675 -3.9344
H 1.5887 -2.3380 -4.2896
H 2.0719 -0.8656 -5.1788
H -0.7644 -2.1300 -0.7556

Rotational constants (GHz): 2.611, 0.286, 0.268